Reaction thermochemistry, computed (gas phase, 298.15 K, from a machine-learned potential, ±0.04 eV)

| reaction | type | heat of reaction (eV) | Gibbs energy of reaction (eV) |
| --- | --- | --- | --- |
| COC(C)(CNC(C)=O)C1CCCC1 + chlorine, ClCl = COC(CCl)(CNC(C)=O)C1CCCC1 + hydrogen chloride, Cl | chlorination of a saturated carbon | -1.174 | -1.144 |
| COC(C)(CNC(C)=O)C1CCCC1 + chlorine, ClCl = COC(C)(CNC(C)=O)C1CCCC1Cl + hydrogen chloride, Cl | chlorination of a saturated carbon | -1.414 | -1.402 |
| COC(C)(CNC(C)=O)C1CCCC1 + methane, C = CCNC(C)=O + COC(C)C1CCCC1 | exchange of groups with methane | 0.236 | 0.031 |
| COC(C)(CNC(C)=O)C1CCCC1 + water, O = acetic acid, CC(=O)O + COC(C)(CN)C1CCCC1 | hydrolysis of the C(=O)-N bond | 0.299 | 0.225 |
| COC(C)(CNC(C)=O)C1CCCC1 + methane, C = ethane, CC + COC(C)(CNC=O)C1CCCC1 | exchange of groups with methane | 0.376 | 0.340 |
| COC(C)(OC(=O)c1nn[nH]c1OB(O)O)[Si](C)(C)CO + methane, C = ethane, CC + COC(OC(=O)c1nn[nH]c1OB(O)O)[Si](C)(C)CO | exchange of groups with methane | 0.436 | 0.314 |
| COC(C)(OC(=O)c1nn[nH]c1OB(O)O)[Si](C)(C)CO + water, O = COC(C)(O)[Si](C)(C)CO + O=C(O)c1nn[nH]c1OB(O)O | hydrolysis of the C(=O)-O bond | -0.122 | -0.228 |
| COC(C)(OC(=O)c1nn[nH]c1OB(O)O)[Si](C)(C)CO = COC(C)(OC(=O)c1nn[nH]c1OB(O)O)[Si](C)(C)C=O + hydrogen, [H][H] | loss of hydrogen from the alcohol | 0.757 | 0.430 |
| COC(C)(OC(=O)c1nn[nH]c1OB(O)O)[Si](C)(C)CO + methane, C = COC(C)(OC=O)[Si](C)(C)CO + Cc1nn[nH]c1OB(O)O | exchange of groups with methane | 0.388 | 0.189 |
| COC(C)(OC(=O)c1nn[nH]c1OB(O)O)[Si](C)(C)CO + chlorine, ClCl = CC(OCCl)(OC(=O)c1nn[nH]c1OB(O)O)[Si](C)(C)CO + hydrogen chloride, Cl | chlorination of a saturated carbon | -1.325 | -1.310 |
| COC(C)(OC(=O)c1nn[nH]c1OB(O)O)[Si](C)(C)CO + chlorine, ClCl = COC(C)(OC(=O)c1nn[nH]c1OB(O)O)[Si](C)(CO)CCl + hydrogen chloride, Cl | chlorination of a saturated carbon | -1.065 | -1.061 |
| COC(C)C(=NO)c1cnn(C=NO)n1 + chlorine, ClCl = COC(C)C(=NO)c1nn(C=NO)nc1Cl + hydrogen chloride, Cl | chlorination of the aromatic ring | -1.006 | -1.016 |
| COC(C)C(=NO)c1cnn(C=NO)n1 + nitric acid, O[N+](=O)[O-] = COC(C)C(=NO)c1nn(C=NO)nc1[N+](=O)[O-] + water, O | nitration of the aromatic ring with nitric acid | -0.812 | -0.746 |
| COC(C)C(=NO)c1cnn(C=NO)n1 + chlorine, ClCl = CC(OCCl)C(=NO)c1cnn(C=NO)n1 + hydrogen chloride, Cl | chlorination of a saturated carbon | -1.346 | -1.308 |
| COC(C)C(=NO)c1cnn(C=NO)n1 + methane, C = COC(C)C=NO + Cc1cnn(C=NO)n1 | exchange of groups with methane | 0.196 | 0.029 |
| COC(C)C(=NO)c1cnn(C=NO)n1 + chlorine, ClCl = COC(C)(Cl)C(=NO)c1cnn(C=NO)n1 + hydrogen chloride, Cl | chlorination of a saturated carbon | -1.346 | -1.295 |
| COC(C)C(=NO)c1cnn(C=NO)n1 + methane, C = CC(=NO)c1cnn(C=NO)n1 + CCOC | exchange of groups with methane | 0.103 | -0.007 |
| COC(C)C(=NO)c1cnn(C=NO)n1 + hydrogen, [H][H] = COC(C)C(NO)c1cnn(C=NO)n1 | hydrogenation of the C=N bond | -0.603 | -0.244 |
| COC(C)C(=NO)c1cnn(C=NO)n1 + hydrogen, [H][H] = COC(C)C(=NO)c1cnn(CNO)n1 | hydrogenation of the C=N bond | -0.840 | -0.482 |
| COC(C)N(N)c1nnnc(Cl)c1C#Cc1nnsn1 + methane, C = C#Cc1nnsn1 + COC(C)N(N)c1nnnc(Cl)c1C | exchange of groups with methane | 0.250 | 0.168 |
| COC(C)N(N)c1nnnc(Cl)c1C#Cc1nnsn1 + chlorine, ClCl = COC(CCl)N(N)c1nnnc(Cl)c1C#Cc1nnsn1 + hydrogen chloride, Cl | chlorination of a saturated carbon | -1.197 | -1.145 |
| COC(C)N(N)c1nnnc(Cl)c1C#Cc1nnsn1 + chlorine, ClCl = COC(C)(Cl)N(N)c1nnnc(Cl)c1C#Cc1nnsn1 + hydrogen chloride, Cl | chlorination of a saturated carbon | -1.223 | -1.152 |
| COC(C)N(N)c1nnnc(Cl)c1C#Cc1nnsn1 + hydrogen, [H][H] = COC(C)N(N)c1nnnc(Cl)c1C=Cc1nnsn1 | hydrogenation of the C#C bond to C=C | -1.811 | -1.382 |
| COC(C)c1cnsn1 + nitric acid, O[N+](=O)[O-] = COC(C)c1nsnc1[N+](=O)[O-] + water, O | nitration of the aromatic ring with nitric acid | -0.946 | -0.872 |
| COC(C)c1cnsn1 + chlorine, ClCl = COC(C)(Cl)c1cnsn1 + hydrogen chloride, Cl | chlorination of a saturated carbon | -1.373 | -1.327 |
| COC(C)c1cnsn1 + methane, C = CCOC + Cc1cnsn1 | exchange of groups with methane | 0.209 | 0.085 |
| COC(C)c1cnsn1 + chlorine, ClCl = COC(C)c1nsnc1Cl + hydrogen chloride, Cl | chlorination of the aromatic ring | -1.153 | -1.123 |
| COC(C)c1cnsn1 + chlorine, ClCl = COC(CCl)c1cnsn1 + hydrogen chloride, Cl | chlorination of a saturated carbon | -1.144 | -1.127 |
| COC(C)c1cnsn1 + methane, C = ethane, CC + COCc1cnsn1 | exchange of groups with methane | 0.306 | 0.250 |
| COC(C)c1nnco1 + chlorine, ClCl = COC(C)c1nnc(Cl)o1 + hydrogen chloride, Cl | chlorination of the aromatic ring | -1.065 | -1.040 |
| COC(C)c1nnco1 + chlorine, ClCl = COC(CCl)c1nnco1 + hydrogen chloride, Cl | chlorination of a saturated carbon | -1.139 | -1.122 |
| COC(C)c1nnco1 + chlorine, ClCl = CC(OCCl)c1nnco1 + hydrogen chloride, Cl | chlorination of a saturated carbon | -1.366 | -1.329 |
| COC(C)c1nnco1 + methane, C = CCOC + Cc1nnco1 | exchange of groups with methane | 0.120 | 0.022 |
| COC(C)c1nnco1 + nitric acid, O[N+](=O)[O-] = COC(C)c1nnc([N+](=O)[O-])o1 + water, O | nitration of the aromatic ring with nitric acid | -0.689 | -0.634 |